Computed geometry (gas phase, Å, at the energy minimum)

40
C15H21N3O
C 1.4116 0.3303 2.8940
C 0.4141 -2.1318 0.2604
C 1.5350 -2.7075 -0.6463
H 2.9886 1.0513 0.6096
C 0.3864 0.2809 0.1140
H 4.3695 0.0624 1.0721
C -1.0573 -0.2027 -0.0531
O 0.7332 -0.7640 2.2807
C 2.9218 0.3339 2.6643
H 0.9860 1.2770 2.5462
N -4.8057 2.7961 -1.1604
N -4.6206 3.1019 -3.3829
H 0.4559 1.2468 0.6089
H -1.5095 0.6353 -2.0351
C -0.8452 -1.6584 -0.4908
H 2.8014 -1.8722 1.4010
H 1.1620 -2.9707 -1.6353
H 0.8478 0.3822 -0.8721
H 1.9401 -3.6169 -0.2019
C 1.0425 -0.8699 0.8933
H -6.0593 3.9821 -2.2417
H -0.6661 -1.6790 -1.5700
C 2.6507 -1.6415 -0.6871
C 3.2898 0.1714 1.1845
C 2.5420 -1.0578 0.7117
H -2.9516 1.8770 -3.6916
C -2.9662 1.2871 -0.6722
C -3.6543 2.2796 -2.9850
H 3.3645 -0.4948 3.2212
H 1.1918 0.2439 3.9562
H 2.4556 -0.8882 -1.4525
H 0.1556 -2.8315 1.0538
C -1.8648 0.6072 -1.0072
N -5.2648 3.3700 -2.2596
H -3.3221 1.2688 0.3511
C -3.7604 2.0827 -1.5945
H -1.5367 -0.1859 0.9284
H -1.7175 -2.2804 -0.2965
H 3.3270 1.2586 3.0789
H 3.6292 -2.0731 -0.8942

Structure: C(=C\[C@H]1C[C@H]2CC[C@H]3CCCO[C@@]32C1)/c1cn[nH]n1